# Computed enthalpies of isomers (isolated molecules, 298.15 K)

## C12H16O (±0.2 kcal/mol)

isomer	ΔH relative to the lowest isomer listed (kcal/mol)
C=C(/C=C/C(C)(C)C)c1ccco1	0.0
C=C(/C=C\C(C)(C)C)c1ccco1	4.5

## C7H10F3NO2 (±0.6 kcal/mol)

isomer	ΔH relative to the lowest isomer listed (kcal/mol)
O=C(O)[C@@H]1CCN[C@H](C(F)(F)F)C1	0.0
O=C[C@@]1(COC(F)(F)F)CCNC1	30.3

## C8H12O3 (±0.2 kcal/mol)

isomer	ΔH relative to the lowest isomer listed (kcal/mol)
C=CCOC/C=C/C(=O)OC	0.0
C=CCOC/C=C\C(=O)OC	1.1

## C9H13NO2 (±0.2 kcal/mol)

isomer	ΔH relative to the lowest isomer listed (kcal/mol)
CC#C/C=C\N(C)CC(=O)OC	0.0
CC#C/C=C/N(C)CC(=O)OC	0.7

## C8H13F2P (±0.2 kcal/mol)

isomer	ΔH relative to the lowest isomer listed (kcal/mol)
CP(C)[C@@H]1C[C@H]2C[C@]21C(F)F	0.0
CP(C)[C@@H]1C[C@@H]2C[C@@]21C(F)F	0.2

## C7H12O3S (±0.2 kcal/mol)

isomer	ΔH relative to the lowest isomer listed (kcal/mol)
C=CO[C@@H](/C=C/[S@](C)=O)CO	0.0
C=CO[C@@H](/C=C\[S@@](C)=O)CO	0.5
C=CO[C@@H](/C=C/[S@@](C)=O)CO	1.1
C=CO[C@@H](/C=C\[S@](C)=O)CO	2.2

## C12H10ClFO (±0.2 kcal/mol)

isomer	ΔH relative to the lowest isomer listed (kcal/mol)
C=C/C=C(/C(=O)CF)c1ccc(Cl)cc1	0.0
C=C/C=C(\C(=O)CF)c1ccc(Cl)cc1	1.2

## C9H14N2O2 (±0.2 kcal/mol)

isomer	ΔH relative to the lowest isomer listed (kcal/mol)
C=CC[C@@H]1C(=O)NC(=O)[C@H]1N(C)C	0.0
C=CC[C@@H]1C(=O)NC(=O)[C@@H]1N(C)C	2.0